## Computed bond dissociation enthalpy by substituent (gas phase, 298.15 K, from a machine-learned potential, ±0.5 kcal/mol)

substituent,molecule,product,bond dissociation enthalpy (kcal/mol)
aminomethyl,CC(=O)Cc1ccc(CN)cc1,CC(=O)Cc1c[c]c(CN)cc1 + [H],112.5
methoxy,COc1ccc(CC(C)=O)cc1,COc1[c]cc(CC(C)=O)cc1 + [H],112.5
H,CC(=O)Cc1ccccc1,CC(=O)Cc1c[c]ccc1 + [H],112.6
methoxycarbonyl,COC(=O)c1ccc(CC(C)=O)cc1,COC(=O)c1[c]cc(CC(C)=O)cc1 + [H],113.7
bromo,CC(=O)Cc1ccc(Br)cc1,CC(=O)Cc1c[c]c(Br)cc1 + [H],114.1
trifluoromethyl,CC(=O)Cc1ccc(C(F)(F)F)cc1,CC(=O)Cc1c[c]c(C(F)(F)F)cc1 + [H],114.1